# Computed geometry (isolated molecules, Å, at the energy minimum)

28
C12H15N
H -1.8057 0.0335 -3.5766
H -2.3895 4.3616 -1.2663
H 0.0100 -0.6549 2.3094
H 3.1470 -3.6187 1.9789
C 2.5265 -2.9226 1.4160
C 1.6154 -2.1545 2.3606
C 0.6522 -0.9441 0.3492
N -0.3253 0.2579 -1.4608
H 1.9575 -3.4921 0.6823
H -0.7857 2.6971 -0.3971
H 1.3030 -1.4435 -0.3561
H 3.0392 -2.0998 3.9943
C -1.2301 1.2403 -1.9114
H -0.9481 0.5272 0.4998
H 3.0993 -0.6875 2.9354
C -2.8620 1.9124 -3.5562
C -0.2787 0.0220 -0.2049
H 3.1892 -2.2421 0.8799
C -1.3863 2.4696 -1.2673
C 0.6953 -1.1989 1.6637
H 1.7880 -0.8593 4.1038
C -2.2819 3.4089 -1.7659
H -3.4324 1.6936 -4.4478
C 2.4323 -1.4047 3.4149
C -3.0288 3.1316 -2.9049
H -3.7246 3.8631 -3.2897
C -1.9568 0.9779 -3.0735
H 0.9810 -2.8737 2.8901

Structure: CC(C)/C=C/C=N/c1ccccc1

28
C12H15N
H 1.8360 -2.9340 -1.2711
H 1.9195 0.1230 -0.9736
H 3.3540 0.0408 -3.0121
H -5.2386 1.8276 1.1874
C -1.4550 1.3528 1.7942
H 0.0582 0.2447 -0.0730
H 4.1638 -1.9344 -0.7702
H 4.3772 -0.1839 -0.7320
H -0.4039 1.1976 1.9969
C 3.6837 -0.9922 -0.5008
C -4.1785 1.6992 1.3550
C 2.6535 -0.7606 -2.7792
H -4.0951 -0.2235 0.3838
H 1.7365 -0.5926 -3.3419
C -2.1744 0.3804 1.0955
H 3.5063 -0.9998 0.5737
H -3.9543 3.5631 2.4021
C -2.0974 2.4944 2.2607
C 0.2436 -1.9213 -0.4000
C -0.4306 -0.7223 0.0663
C -3.4571 2.6766 2.0357
H -1.5349 3.2375 2.8085
C -3.5459 0.5511 0.8999
H 3.0914 -1.7001 -3.1202
C 1.4547 -1.9595 -0.9775
N -1.5838 -0.8059 0.6171
H -0.3074 -2.8403 -0.2481
C 2.3786 -0.8185 -1.2771

Structure: CC(C)/C=C\C=N\c1ccccc1

18
C5H10O2S
S -1.3976 0.5191 1.7168
H 0.9173 -0.3340 -2.1734
H 0.4551 -0.8405 2.4163
O -0.4366 -1.0378 -0.7732
H -0.8533 2.7705 1.4060
H 1.0280 -1.9930 0.3195
C -0.3677 1.8512 1.0711
H -1.3215 1.7931 -0.9235
C -0.2701 -0.8927 1.6040
H 0.6438 1.8251 1.4738
H 0.7849 -2.1089 -2.0606
C 0.4742 -1.0453 0.2956
H -0.9102 -1.7578 1.7738
H 1.2105 -0.2426 0.1710
O 0.6822 1.9568 -1.0799
H -0.5324 -1.1618 -2.7876
C -0.3355 1.8663 -0.4366
C 0.2290 -1.1678 -2.0133

Structure: COCCSCC=O

23
C11H8N4
H -3.0183 -1.6047 -1.5126
C 1.3633 0.8618 -0.0509
H 3.2874 1.5507 2.6394
H -1.7696 -2.4795 1.7142
C 2.1477 1.5400 -0.9801
C 0.1246 0.1632 -0.4665
H 3.9241 2.7153 -1.2419
H 1.8617 1.5631 -2.0203
C -3.6509 -2.4423 0.8046
H -1.5736 -0.3876 -3.1678
C 3.2979 2.1814 -0.5392
C -1.3123 -0.4230 -2.1182
N -4.6065 -2.9738 0.4312
H -2.6884 -1.0153 1.9908
C -2.4347 -1.7601 1.2371
C -1.6912 -1.0816 0.1114
N -0.1966 0.2076 -1.7650
N -0.5765 -0.4555 0.4874
N 3.7064 2.1906 0.7325
C 1.7774 0.8625 1.2786
C -2.1155 -1.0973 -1.2081
C 2.9448 1.5356 1.6128
H 1.1988 0.3488 2.0305

Structure: N#CCc1ccnc(-c2ccncc2)n1

21
C8H8N2O3
C -0.7566 -1.8049 0.5563
H 0.6563 -0.4531 1.3990
H 3.1061 3.3315 0.5173
C -1.9361 -1.1297 -1.3827
H -2.6612 -1.3213 -2.1602
O -1.0781 -3.8672 1.5405
H -2.2064 -3.0491 -0.4047
H 0.2996 2.1215 -1.2091
C 2.2266 3.0290 -0.0721
C -1.2589 0.0765 -1.3669
H 2.2320 0.9681 0.3583
H -1.4600 0.8210 -2.1258
C -0.0553 -0.6086 0.6048
N -0.4746 -2.8067 1.5959
O 1.8827 3.6485 -1.0483
O 0.3482 -2.5198 2.4545
C -1.6950 -2.1013 -0.4134
N 0.3344 1.5746 -0.3634
C -0.3055 0.3549 -0.3738
C 1.5127 1.7986 0.4149
H 1.2892 1.9374 1.4787

Structure: O=CCNc1cccc([N+](=O)[O-])c1